Computed bond strengths (gas phase, 298.15 K, some bonds left out, ±0.6 kcal/mol):

COC(=O)c1cccc2cc(C(N)=O)[nH]c12

bond: radicals formed | bond dissociation enthalpy (kcal/mol)
C-O: methyl radical ([CH3]) + NC(=O)c1cc2cccc(C([O])=O)c2[nH]1 | 89.3
C-C: COC(=O)c1cccc2c[c][nH]c12 + N[C]=O | 109.5
C-N: COC(=O)c1cccc2cc([C]=O)[nH]c12 + amino radical ([NH2]) | 99.7
C-H: COC(=O)c1[c]ccc2cc(C(N)=O)[nH]c12 + hydrogen atom ([H]) | 114.1
C-H: COC(=O)c1c[c]cc2cc(C(N)=O)[nH]c12 + hydrogen atom ([H]) | 113.4
C-H: COC(=O)c1cc[c]c2cc(C(N)=O)[nH]c12 + hydrogen atom ([H]) | 113.1
C-H: COC(=O)c1cccc2[c]c(C(N)=O)[nH]c12 + hydrogen atom ([H]) | 119.3
N-H: COC(=O)c1cccc2c1[N]C(C(N)=O)=C2 + hydrogen atom ([H]) | 98.8

NCC1(C(N)=O)CCCN1

C-N: amino radical ([NH2]) + [CH2]C1(C(N)=O)CCCN1 | 88.2
C-C: [CH2]N + NC(=O)[C]1CCCN1 | 67.9
C-C: NC[C]1CCCN1 + N[C]=O | 82.8
C-N: NCC1([C]=O)CCCN1 + amino radical ([NH2]) | 100.9
N-H: [NH]CC1(C(N)=O)CCCN1 + hydrogen atom ([H]) | 100.2
C-H: N[CH]C1(C(N)=O)CCCN1 + hydrogen atom ([H]) | 94.2
N-H: [NH]C(=O)C1(CN)CCCN1 + hydrogen atom ([H]) | 114.1
C-H: NCC1(C(N)=O)[CH]CCN1 + hydrogen atom ([H]) | 97.8
C-H: NCC1(C(N)=O)C[CH]CN1 + hydrogen atom ([H]) | 97.0
C-H: NCC1(C(N)=O)CC[CH]N1 + hydrogen atom ([H]) | 91.3
N-H: NCC1(C(N)=O)CCC[N]1 + hydrogen atom ([H]) | 94.5